## Electron affinities of radicals, calculated (gas phase, 298.15 K, machine-learned potential, ±1.9 kJ/mol)

| radical | anion | electron affinity (kJ/mol) |
| --- | --- | --- |
| C[C](N)C(=O)OCCl | C[C-](N)C(=O)OCCl | 121.5 |
| CC([NH])C(=O)OCCl | CC([NH-])C(=O)OCCl | 148.5 |
| O=C1[CH]C(S)CCN1 | O=C1[CH-]C(S)CCN1 | 173.9 |
| [O]Oc1ccccn1 | [O-]Oc1ccccn1 | 176.5 |
| [CH2]C(=O)NCC(=C)O | C=C(O)CNC([CH2-])=O | 210.9 |
| C=C([O])CNC(C)=O | C=C([O-])CNC(C)=O | 226.3 |
| O=C1CC([S])CCN1 | O=C1CC([S-])CCN1 | 240.8 |
| O=C1CC(S)CC[N]1 | O=C1CC(S)CC[N-]1 | 258.8 |
| C=C(O)C[N]C(C)=O | C=C(O)C[N-]C(C)=O | 320.6 |
| O=[N+]([O-])c1coc([S])n1 | O=[N+]([O-])c1coc([S-])n1 | 335.8 |